# Enthalpies of homolysis, calculated (isolated molecules, 298.15 K, from a machine-learned potential, ±1.8 kJ/mol)

## C=CCCCCCl

bond: radicals formed, enthalpy of homolysis (kJ/mol)
- C-C: [CH]=C + [CH2]CCCCl, 419
- C-C: [CH2]C=C + [CH2]CCCl, 314
- C-C: [CH2]CC=C + [CH2]CCl, 374
- C-C: [CH2]CCC=C + [CH2]Cl, 372
- C-Cl: [CH2]CCCC=C + [Cl], 357
- C-H: [CH]=CCCCCCl + [H], 465
- C-H: C=[C]CCCCCl + [H], 450
- C-H: C=C[CH]CCCCl + [H], 357
- C-H: C=CC[CH]CCCl + [H], 417
- C-H: C=CCC[CH]CCl + [H], 410
- C-H: C=CCCC[CH]Cl + [H], 407

## CC#CC(Cl)CC

- C-C: [CH3] + [C]#CC(Cl)CC, 529
- C-C: [C]#CC + CC[CH]Cl, 501
- C-Cl: CC#C[CH]CC + [Cl], 301
- C-C: CC#C[CH]Cl + [CH2]C, 324
- C-C: [CH2]C(Cl)C#CC + [CH3], 379
- C-H: [CH2]C#CC(Cl)CC + [H], 381
- C-H: CC#C[C](Cl)CC + [H], 360
- C-H: CC#CC(Cl)[CH]C + [H], 411
- C-H: [CH2]CC(Cl)C#CC + [H], 426

## CC(C)(C)CCCCl

- C-C: [CH3] + C[C](C)CCCCl, 362
- C-C: C[C](C)C + [CH2]CCCl, 360
- C-C: [CH2]C(C)(C)C + [CH2]CCl, 372
- C-C: [CH2]CC(C)(C)C + [CH2]Cl, 368
- C-Cl: [CH2]CCC(C)(C)C + [Cl], 357
- C-H: [CH2]C(C)(C)CCCCl + [H], 427
- C-H: CC(C)(C)[CH]CCCl + [H], 415
- C-H: CC(C)(C)C[CH]CCl + [H], 408
- C-H: CC(C)(C)CC[CH]Cl + [H], 408